Enthalpies of homolysis, computed (gas phase, 298.15 K, ±0.5 kcal/mol)

**C#CNc1cnn(C(F)(F)F)n1**

| bond | radicals formed | enthalpy of homolysis (kcal/mol) |
| --- | --- | --- |
| C-F | C#CNc1cnn([C](F)F)n1 + [F] | 123.8 |
| C-H | C#CNc1[c]nn(C(F)(F)F)n1 + [H] | 121.1 |
| C-H | [C]#CNc1cnn(C(F)(F)F)n1 + [H] | 119.7 |
| C-N | [C]#C + [NH]c1cnn(C(F)(F)F)n1 | 107.9 |
| C-N | C#C[NH] + FC(F)(F)n1n[c]cn1 | 92.5 |
| C-N | C#CNC1=N[N]N=C1 + F[C](F)F | 86.4 |
| N-H | C#C[N]c1cnn(C(F)(F)F)n1 + [H] | 83.3 |

**C#CNc1n[nH]c(F)n1**

| bond | radicals formed | enthalpy of homolysis (kcal/mol) |
| --- | --- | --- |
| C-F | C#CNc1n[c][nH]n1 + [F] | 129.9 |
| C-H | [C]#CNc1n[nH]c(F)n1 + [H] | 120.5 |
| C-N | [C]#C + [NH]c1n[nH]c(F)n1 | 107.9 |
| C-N | C#C[NH] + Fc1n[c]n[nH]1 | 93.3 |
| N-H | C#CNC1=N[N]C(F)=N1 + [H] | 90.7 |
| N-H | C#C[N]c1n[nH]c(F)n1 + [H] | 83.5 |

**C#CNc1noc(Cl)n1**

| bond | radicals formed | enthalpy of homolysis (kcal/mol) |
| --- | --- | --- |
| C-H | [C]#CNc1noc(Cl)n1 + [H] | 123.3 |
| C-N | [C]#C + [NH]c1noc(Cl)n1 | 110.6 |
| C-Cl | C#CNc1n[c]on1 + [Cl] | 99.1 |
| C-N | C#C[NH] + Clc1n[c]no1 | 93.4 |
| N-H | C#C[N]c1noc(Cl)n1 + [H] | 85.7 |

**C#COC(CC1CC1)C(c1cn[nH]n1)C(CO)OC**

| bond | radicals formed | enthalpy of homolysis (kcal/mol) |
| --- | --- | --- |
| C-H | [C]#COC(CC1CC1)C(c1cn[nH]n1)C(CO)OC + [H] | 124.2 |
| C-H | C#COC(CC1CC1)C(c1[c]n[nH]n1)C(CO)OC + [H] | 120.2 |
| C-O | [C]#C + COC(CO)C(c1cn[nH]n1)C([O])CC1CC1 | 114.1 |
| C-C | C#COC([CH]C(CO)OC)CC1CC1 + [c]1cn[nH]n1 | 110.2 |
| C-H | C#COC(CC1[CH]C1)C(c1cn[nH]n1)C(CO)OC + [H] | 108.9 |
| N-H | C#COC(CC1CC1)C(C1=N[N]N=C1)C(CO)OC + [H] | 107.7 |
| O-H | C#COC(CC1CC1)C(c1cn[nH]n1)C(C[O])OC + [H] | 106.5 |
| C-H | C#COC(C[C]1CC1)C(c1cn[nH]n1)C(CO)OC + [H] | 105.8 |
| C-C | C#COC([CH2])C(c1cn[nH]n1)C(CO)OC + [CH]1CC1 | 99.1 |
| C-H | C#CO[C](CC1CC1)C(c1cn[nH]n1)C(CO)OC + [H] | 98.1 |
| C-H | C#COC(CC1CC1)C(c1cn[nH]n1)C([CH]O)OC + [H] | 96.5 |
| C-H | C#COC([CH]C1CC1)C(c1cn[nH]n1)C(CO)OC + [H] | 96.1 |
| C-H | C#COC(CC1CC1)C(c1cn[nH]n1)C(CO)O[CH2] + [H] | 95.9 |
| C-H | C#COC(CC1CC1)C([C](CO)OC)c1cn[nH]n1 + [H] | 95.7 |
| C-O | C#COC(CC1CC1)C(c1cn[nH]n1)C([CH2])OC + [OH] | 94.6 |
| C-H | C#COC(CC1CC1)[C](c1cn[nH]n1)C(CO)OC + [H] | 90.5 |
| C-C | C#CO[CH]C(c1cn[nH]n1)C(CO)OC + [CH2]C1CC1 | 88.7 |
| C-O | C#COC(CC1CC1)C([CH]CO)c1cn[nH]n1 + C[O] | 86.9 |
| C-C | C#COC(CC1CC1)C([CH]OC)c1cn[nH]n1 + [CH2]O | 84.3 |
| C-O | C#COC(CC1CC1)C(c1cn[nH]n1)C([O])CO + [CH3] | 83.4 |
| C-C | C#CO[CH]CC1CC1 + COC([CH]c1cn[nH]n1)CO | 81.5 |
| C-C | C#COC([CH]c1cn[nH]n1)CC1CC1 + CO[CH]CO | 77.6 |
| C-O | C#C[O] + COC(CO)C([CH]CC1CC1)c1cn[nH]n1 | 55.0 |

**C#COCC1CCC1**

| bond | radicals formed | enthalpy of homolysis (kcal/mol) |
| --- | --- | --- |
| C-H | [C]#COCC1CCC1 + [H] | 124.5 |
| C-O | [C]#C + [O]CC1CCC1 | 113.6 |
| C-H | C#COCC1[CH]CC1 + [H] | 100.3 |
| C-H | C#COCC1C[CH]C1 + [H] | 100.0 |
| C-H | C#COC[C]1CCC1 + [H] | 98.9 |
| C-H | C#CO[CH]C1CCC1 + [H] | 97.2 |
| C-C | C#CO[CH2] + [CH]1CCC1 | 91.8 |
| C-O | C#C[O] + [CH2]C1CCC1 | 52.1 |